# Enthalpies of homolysis of CC(F)CCS(C)(=O)=O, computed (gas phase, 298.15 K, from a machine-learned potential, ±0.02 eV)

{"bond": "C-F", "radicals_formed": "C[CH]CCS(C)(=O)=O + [F]", "enthalpy_of_homolysis_ev": 5.020}
{"bond": "C-H", "radicals_formed": "[CH2]S(=O)(=O)CCC(C)F + [H]", "enthalpy_of_homolysis_ev": 4.542}
{"bond": "C-H", "radicals_formed": "[CH2]C(F)CCS(C)(=O)=O + [H]", "enthalpy_of_homolysis_ev": 4.484}
{"bond": "C-H", "radicals_formed": "CC(F)C[CH]S(C)(=O)=O + [H]", "enthalpy_of_homolysis_ev": 4.366}
{"bond": "C-H", "radicals_formed": "CC(F)[CH]CS(C)(=O)=O + [H]", "enthalpy_of_homolysis_ev": 4.291}
{"bond": "C-H", "radicals_formed": "C[C](F)CCS(C)(=O)=O + [H]", "enthalpy_of_homolysis_ev": 4.273}
{"bond": "C-C", "radicals_formed": "[CH2]C(C)F + [CH2]S(C)(=O)=O", "enthalpy_of_homolysis_ev": 4.086}
{"bond": "C-C", "radicals_formed": "[CH3] + CS(=O)(=O)CC[CH]F", "enthalpy_of_homolysis_ev": 4.036}
{"bond": "C-C", "radicals_formed": "C[CH]F + [CH2]CS(C)(=O)=O", "enthalpy_of_homolysis_ev": 3.932}
{"bond": "C-S", "radicals_formed": "[CH2]CC(C)F + C[S](=O)=O", "enthalpy_of_homolysis_ev": 3.142}
{"bond": "C-S", "radicals_formed": "CC(F)CC[S](=O)=O + [CH3]", "enthalpy_of_homolysis_ev": 3.133}